**Computed heats of reaction (isolated molecules, 298.15 K, machine-learned potential, ±3 kJ/mol)**

reaction,type,ΔH (kJ/mol)
OCC(Cl)c1cccnc1 + Cl (hydrogen chloride) ⇌ OCCc1cccnc1 (3-(2-hydroxyethyl)pyridine) + ClCl (chlorine),reverse of the chlorination of a saturated carbon,126